Reaction energies (calculated, gas phase, 298.15 K, machine-learned potential, ±1 kcal/mol)

{"reaction": "C#CCc1cccnc1 (3-propargylpyridine) + ClCl (chlorine) → C#CCc1cnccc1Cl + Cl (hydrogen chloride)", "heat_of_reaction_kcal_per_mol": -29.6, "delta_g_kcal_per_mol": -29.0, "log10_k": 21.3}
{"reaction": "C#CCc1cccnc1-c1ccc(OC)cc1 + O[N+](=O)[O-] (nitric acid) → C#CCc1cc([N+](=O)[O-])cnc1-c1ccc(OC)cc1 + O (water)", "heat_of_reaction_kcal_per_mol": -28.9, "delta_g_kcal_per_mol": -27.3, "log10_k": 20.0}
{"reaction": "C#CCc1cccnc1-c1ccncc1 + O[N+](=O)[O-] (nitric acid) → C#CCc1cccnc1-c1ccncc1[N+](=O)[O-] + O (water)", "heat_of_reaction_kcal_per_mol": -25.7, "delta_g_kcal_per_mol": -24.2, "log10_k": 17.7}